**Effects of one substituent (computed, isolated molecules, 298.15 K, from a machine-learned potential, ±2 kJ/mol)**

Bond dissociation enthalpy:

substituent: molecule; product; bond dissociation enthalpy (kJ/mol)
silyl: CCOC(=S)C[SiH3]; CC[O] + [SiH3]C[C]=S; 396.5
formyl: CCOC(=S)CC=O; CC[O] + O=CC[C]=S; 399.9
H: CCOC(C)=S; CC[O] + C[C]=S; 400.3
carbamoyl: CCOC(=S)CC(N)=O; CC[O] + NC(=O)C[C]=S; 401.3
difluoromethyl: CCOC(=S)CC(F)F; CC[O] + FC(F)C[C]=S; 402.3
methylthio: CCOC(=S)CSC; CC[O] + CSC[C]=S; 402.7
bromo: CCOC(=S)CBr; CC[O] + S=[C]CBr; 403.9
2-thienyl: CCOC(=S)Cc1cccs1; CC[O] + S=[C]Cc1cccs1; 406.6
2-hydroxyethyl: CCOC(=S)CCCO; CC[O] + OCCC[C]=S; 408.3

H: COC(C)(O)O; [CH2]OC(C)(O)O + [H]; 405.8
4-cyanophenyl: COC(O)(O)Cc1ccc(C#N)cc1; [CH2]OC(O)(O)Cc1ccc(C#N)cc1 + [H]; 406.3
propynyl: CC#CCC(O)(O)OC; [CH2]OC(O)(O)CC#CC + [H]; 406.9
ethynyl: C#CCC(O)(O)OC; C#CCC(O)(O)O[CH2] + [H]; 407.5
acetamido: COC(O)(O)CNC(C)=O; [CH2]OC(O)(O)CNC(C)=O + [H]; 411.1
formyl: COC(O)(O)CC=O; [CH2]OC(O)(O)CC=O + [H]; 417.2

Proton affinity:

substituent: molecule; product; proton affinity (kJ/mol)
nitro: O=[N+]([O-])c1cc(CO)[nH]n1; O=[N+]([O-])c1cc(CO)[nH][nH+]1; 859.8
cyano: N#Cc1cc(CO)[nH]n1; N#Cc1cc(CO)[nH][nH+]1; 861.8
trifluoromethyl: OCc1cc(C(F)(F)F)n[nH]1; OCc1cc(C(F)(F)F)[nH+][nH]1; 878.7
fluoro: OCc1cc(F)n[nH]1; OCc1cc(F)[nH+][nH]1; 888.6
formyl: O=Cc1cc(CO)[nH]n1; O=Cc1cc(CO)[nH][nH+]1; 893.7
chloro: OCc1cc(Cl)n[nH]1; OCc1cc(Cl)[nH+][nH]1; 900.6
carboxy: O=C(O)c1cc(CO)[nH]n1; O=C(O)c1cc(CO)[nH][nH+]1; 904.3
carbamoyl: NC(=O)c1cc(CO)[nH]n1; NC(=O)c1cc(CO)[nH][nH+]1; 908.3
acetyl: CC(=O)c1cc(CO)[nH]n1; CC(=O)c1cc(CO)[nH][nH+]1; 910.8
mercapto: OCc1cc(S)n[nH]1; OCc1cc(S)[nH+][nH]1; 918.4
hydroxy: OCc1cc(O)n[nH]1; OCc1cc(O)[nH+][nH]1; 919.8
H: OCc1ccn[nH]1; OCc1cc[nH+][nH]1; 922.5
vinyl: C=Cc1cc(CO)[nH]n1; C=Cc1cc(CO)[nH][nH+]1; 933.0
methylthio: CSc1cc(CO)[nH]n1; CSc1cc(CO)[nH][nH+]1; 933.3
acetoxy: CC(=O)Oc1cc(CO)[nH]n1; CC(=O)Oc1cc(CO)[nH][nH+]1; 940.1
phenyl: OCc1cc(-c2ccccc2)n[nH]1; OCc1cc(-c2ccccc2)[nH+][nH]1; 942.8
amino: Nc1cc(CO)[nH]n1; Nc1cc(CO)[nH][nH+]1; 946.6
cyclopropyl: OCc1cc(C2CC2)n[nH]1; OCc1cc(C2CC2)[nH+][nH]1; 948.0
isopropyl: CC(C)c1cc(CO)[nH]n1; CC(C)c1cc(CO)[nH][nH+]1; 948.1
aminomethyl: NCc1cc(CO)[nH]n1; NCc1cc(CO)[nH][nH+]1; 962.7